# Computed bond dissociation enthalpies of C#CCP(C)c1ccccc1C(=O)O (isolated molecules, 298.15 K, some bonds left out, ±0.6 kcal/mol)

| bond | radicals formed | bond dissociation enthalpy (kcal/mol) |
| --- | --- | --- |
| C-P | C#C[CH2] + C[P]c1ccccc1C(=O)O | 62.2 |
| C-P | C#CC[P]c1ccccc1C(=O)O + methyl radical, [CH3] | 74.2 |
| C-P | C#CC[P]C + O=C(O)c1[c]cccc1 | 85.6 |
| C-H | C#C[CH]P(C)c1ccccc1C(=O)O + hydrogen atom, [H] | 87.5 |
| C-H | C#CCP([CH2])c1ccccc1C(=O)O + hydrogen atom, [H] | 97.8 |
| C-C | C#CCP(C)c1[c]cccc1 + O=[C]O | 104.2 |
| C-O | C#CCP(C)c1ccccc1[C]=O + hydroxyl radical, [OH] | 107.8 |
| C-H | C#CCP(C)c1[c]cccc1C(=O)O + hydrogen atom, [H] | 111.0 |
| C-H | C#CCP(C)c1c[c]ccc1C(=O)O + hydrogen atom, [H] | 112.3 |
| C-H | C#CCP(C)c1ccc[c]c1C(=O)O + hydrogen atom, [H] | 113.3 |
| C-H | C#CCP(C)c1cc[c]cc1C(=O)O + hydrogen atom, [H] | 113.3 |
| C-C | [C]#C + [CH2]P(C)c1ccccc1C(=O)O | 122.8 |
| C-H | [C]#CCP(C)c1ccccc1C(=O)O + hydrogen atom, [H] | 131.5 |